Dissociation curves, computed (isolated molecules, molecules kept rigid in the shapes that they have in contact, zero with the same shapes far apart, ±0.4 kJ/mol)

**COC1C=C1 and chloromethane (CCl), C···Cl**

distance (Å): interaction energy (kJ/mol)
3.19: -11.1
3.39: -16.3
3.59: -17.6
3.79: -16.8
3.99: -15.0
4.29: -12.0
4.59: -9.3
5.09: -5.9
5.59: -3.8
6.59: -1.7
7.59: -0.9
9.59: -0.4

**C=CN(C)CCl and ammonia (N), Cl···N**

3.11: -12.5
3.31: -19.0
3.51: -20.4
3.71: -19.5
3.91: -17.6
4.21: -14.2
4.51: -11.0
5.01: -7.0
5.51: -4.4
6.51: -1.9
7.51: -0.9
9.51: -0.3

**Brc1ccco1 and phenol (Oc1ccccc1), O···H**

1.62: -7.3
1.82: -19.3
2.02: -21.9
2.22: -20.5
2.42: -17.9
2.72: -13.7
3.02: -10.3
3.52: -6.4
4.02: -4.1
5.02: -1.9
6.02: -1.0
8.02: -0.4

**CC[C@@H]1CO1 and methane (C), O···C**

3.13: -1.7
3.33: -5.6
3.53: -6.5
3.73: -6.0
3.93: -5.1
4.23: -3.7
4.53: -2.6
5.03: -1.4
5.53: -0.8
6.53: -0.3
7.53: -0.1
9.53: 0.0

**hydrogen sulfide (S) and butane (CCCC), S···C**

3.38: -2.2
3.58: -5.5
3.78: -6.2
3.98: -5.8
4.18: -5.0
4.48: -3.7
4.78: -2.6
5.28: -1.5
5.78: -0.8
6.78: -0.3
7.78: -0.2
9.78: 0.0

**CSCSC and water (O), S···H**

2.01: -9.3
2.21: -21.3
2.41: -24.1
2.61: -22.6
2.81: -19.7
3.11: -14.9
3.41: -10.9
3.91: -6.5
4.41: -4.1
5.41: -1.9
6.41: -1.0
8.41: -0.4